# Bond dissociation enthalpies, calculated (gas phase, 298.15 K, machine-learned potential, ±1.9 kJ/mol)

## NCc1coc(F)n1

bond,radicals formed,bond dissociation enthalpy (kJ/mol)
C-N,[NH2] (amino radical) + [CH2]c1coc(F)n1,310.8
C-H,N[CH]c1coc(F)n1 + [H] (hydrogen atom),337.5
N-H,[NH]Cc1coc(F)n1 + [H] (hydrogen atom),422.9
C-C,[CH2]N + Fc1n[c]co1,438.0
C-H,NCc1[c]oc(F)n1 + [H] (hydrogen atom),512.0
C-F,NCc1co[c]n1 + [F] (fluorine atom),549.1

## NCc1coc(N)n1

bond,radicals formed,bond dissociation enthalpy (kJ/mol)
C-N,[NH2] (amino radical) + [CH2]c1coc(N)n1,308.6
C-H,N[CH]c1coc(N)n1 + [H] (hydrogen atom),338.6
N-H,[NH]c1nc(CN)co1 + [H] (hydrogen atom),371.0
N-H,[NH]Cc1coc(N)n1 + [H] (hydrogen atom),420.8
C-C,[CH2]N + Nc1n[c]co1,434.3
C-N,NCc1co[c]n1 + [NH2] (amino radical),481.5
C-H,NCc1[c]oc(N)n1 + [H] (hydrogen atom),510.2